Computed conformers (isolated molecules, atoms numbered as in the SMILES, hydrogens last, from a machine-learned potential, ±0.4 kJ/mol)

FC(F)[C@@]12CCC[C@@H]1SCN2:

| conformer | shape | relative energy (kJ/mol) |
| --- | --- | --- |
| 1 | F1-C2-C4-C5 -63° | 0.0 |
| 2 | F1-C2-C4-C5 -171° | 4.6 |
| 3 | F1-C2-C4-C5 178° | 6.2 |
| 4 | F1-C2-C4-C5 -57° | 9.3 |
| 5 | F1-C2-C4-C5 -57° | 10.5 |

FC(F)[C@@]12CCCC[C@@H](S[C@@H]3COCc4[nH]nnc43)[C@@H]1CCCC2:

| conformer | shape | relative energy (kJ/mol) |
| --- | --- | --- |
| 1 | F1-C2-C4-C5 -61°; C8-C9-S10-C11 -128°; C9-S10-C11-C12 74°; C2 on C4 equatorial; C5 on C4 axial; C9 on C20 equatorial | 0.0 |
| 2 | F1-C2-C4-C5 56°; C8-C9-S10-C11 -63°; C9-S10-C11-C12 97°; C2 on C4 equatorial; C5 on C4 axial; C9 on C20 equatorial | 3.7 |
| 3 | F1-C2-C4-C5 59°; C8-C9-S10-C11 -107°; C9-S10-C11-C12 -174°; C2 on C4 equatorial; C5 on C4 axial; C9 on C20 equatorial | 3.9 |
| 4 | F1-C2-C4-C5 58°; C8-C9-S10-C11 -79°; C9-S10-C11-C12 -81°; C2 on C4 equatorial; C5 on C4 axial; C9 on C20 equatorial | 7.8 |
| 5 | F1-C2-C4-C5 58°; C8-C9-S10-C11 -79°; C9-S10-C11-C12 -82°; C2 on C4 equatorial; C5 on C4 axial; C9 on C20 equatorial | 8.1 |

FC(F)[C@@]12CCCC[C@@H](S[C@H]3COCc4[nH]nnc43)[C@@H]1CCCC2:

| conformer | shape | relative energy (kJ/mol) |
| --- | --- | --- |
| 1 | F1-C2-C4-C5 63°; C8-C9-S10-C11 -78°; C9-S10-C11-C12 176°; C2 on C4 axial; C5 on C4 equatorial; C9 on C20 axial | 0.0 |
| 2 | F1-C2-C4-C5 169°; C8-C9-S10-C11 -161°; C9-S10-C11-C12 146°; C2 on C4 equatorial; C5 on C4 axial; C9 on C20 equatorial | 5.1 |
| 3 | F1-C2-C4-C5 -56°; C8-C9-S10-C11 -156°; C9-S10-C11-C12 -114°; C2 on C4 equatorial; C5 on C4 axial; C9 on C20 equatorial | 5.7 |
| 4 | F1-C2-C4-C5 177°; C8-C9-S10-C11 -74°; C9-S10-C11-C12 166° | 5.8 |
| 5 | F1-C2-C4-C5 59°; C8-C9-S10-C11 -142°; C9-S10-C11-C12 -86°; C2 on C4 equatorial; C5 on C4 axial; C9 on C20 equatorial | 7.4 |

FC(F)[C@@]12CCCC[C@@H]1[C@H](S[C@H]1COCc3[nH]nnc31)CCCC2:

| conformer | shape | relative energy (kJ/mol) |
| --- | --- | --- |
| 1 | F1-C2-C4-C5 -57°; C9-C10-S11-C12 154°; C10-S11-C12-C13 174° | 0.0 |
| 2 | F1-C2-C4-C5 -177°; C9-C10-S11-C12 73°; C10-S11-C12-C13 78° | 2.9 |
| 3 | F1-C2-C4-C5 -61°; C9-C10-S11-C12 135°; C10-S11-C12-C13 69°; C2 on C4 equatorial; C24 on C4 axial; C10 on C9 equatorial | 3.0 |
| 4 | F1-C2-C4-C5 64°; C9-C10-S11-C12 73°; C10-S11-C12-C13 -96° | 4.0 |
| 5 | F1-C2-C4-C5 176°; C9-C10-S11-C12 72°; C10-S11-C12-C13 74°; C2 on C4 equatorial; C24 on C4 axial; C10 on C9 equatorial | 8.6 |